**Enthalpies of homolysis, computed (isolated molecules, 298.15 K, ±0.5 kcal/mol)**

N#CN1CCN(O)CC1:

| bond | radicals formed | enthalpy of homolysis (kcal/mol) |
| --- | --- | --- |
| N-O | N#CN1CC[N]CC1 + [OH] (hydroxyl radical) | 63.1 |
| O-H | N#CN1CCN([O])CC1 + [H] (hydrogen atom) | 76.4 |
| C-H | N#CN1[CH]CN(O)CC1 + [H] (hydrogen atom) | 95.7 |
| C-H | N#CN1C[CH]N(O)CC1 + [H] (hydrogen atom) | 96.7 |
| C-N | [C]#N + ON1CC[N]CC1 | 110.0 |

Fc1csc(Cl)n1:

| bond | radicals formed | enthalpy of homolysis (kcal/mol) |
| --- | --- | --- |
| C-Cl | Fc1cs[c]n1 + [Cl] (chlorine atom) | 93.6 |
| C-H | Fc1[c]sc(Cl)n1 + [H] (hydrogen atom) | 120.7 |
| C-F | [F] (fluorine atom) + Clc1n[c]cs1 | 126.8 |

Fc1ccc(F)nc1:

| bond | radicals formed | enthalpy of homolysis (kcal/mol) |
| --- | --- | --- |
| C-H | Fc1[c]nc(F)cc1 + [H] (hydrogen atom) | 109.9 |
| C-H | Fc1c[c]c(F)nc1 + [H] (hydrogen atom) | 115.0 |
| C-H | Fc1[c]cc(F)nc1 + [H] (hydrogen atom) | 115.5 |
| C-F | [F] (fluorine atom) + Fc1cc[c]cn1 | 125.6 |
| C-F | Fc1cc[c]nc1 + [F] (fluorine atom) | 126.1 |